# Isomers (calculated, isolated molecules, 298.15 K)

## C7H11NO2S (±0.2 kcal/mol)

isomer	relative enthalpy (kcal/mol)
C#CC/C(=N\C[S@](C)=O)OC	0.0
C#CC/C(=N/C[S@](C)=O)OC	4.2

## C15H28N2 (±0.3 kcal/mol)

isomer	relative enthalpy (kcal/mol)
C[C@H]([C@@H]1CCCNC1)N1CC[C@H]2CCCC[C@H]21	0.0
C[C@H]([C@H]1CCCNC1)N1CC[C@H]2CCCC[C@H]21	2.0
C[C@H]([C@H]1CCCNC1)N1CC[C@@H]2CCCC[C@@H]21	4.2
C[C@H]([C@H]1CCCNC1)N1CC[C@@H]2CCCC[C@H]21	4.3

## C9H13N (±0.5 kcal/mol)

isomer	relative enthalpy (kcal/mol)
N#CC/C=C/CC1CCC1	0.0
C#C/C=C\C=N\C(C)(C)C	21.8
C#C/C=C/N(C)CC(=C)C	33.0
C#CCN(C)/C=C/CC=C	42.6
C#CCN(C)/C=C/C1CC1	48.1

## C11H11N3 (±0.6 kcal/mol)

isomer	relative enthalpy (kcal/mol)
N#CCC[C@](N)(C#N)c1ccccc1	0.0
N#CC(N)(C#N)CCc1ccccc1	7.3
N#CC/C=C/C=N/c1ccc(N)cc1	13.8
N#CC/N=C/C=C/c1ccc(N)cc1	14.1
C=C[C@H](N/C=C\C#N)c1ccncc1	24.1
CC#CC[C@](N)(C#N)c1ccncc1	35.2

## C7H8O4 (±0.2 kcal/mol)

isomer	relative enthalpy (kcal/mol)
C=C[C@H]1C[C@H](C(=O)O)C(=O)O1	0.0
C=C[C@H]1C[C@@H](C(=O)O)C(=O)O1	0.1

## C4H8N2O4 (±0.5 kcal/mol)

isomer	relative enthalpy (kcal/mol)
NC(=O)C[C@](N)(O)C(=O)O	0.0
CC(=O)OC[C@H](N)[N+](=O)[O-]	82.9
COC/C(C[N+](=O)[O-])=N\O	143.5